Tautomeric equilibria, calculated (gas phase, 298.15 K, from a machine-learned potential, ±0.5 kcal/mol):

tautomer A: tautomer B; ΔH (A to B) (kcal/mol); ΔG (A to B) (kcal/mol); B at equilibrium (%)
- c1ccc(Cc2c[nH]nn2)cc1: c1ccc(Cc2cnn[nH]2)cc1; -0.2; -0.2; 58
- c1ccc(Cc2cn[nH]n2)cc1: c1ccc(Cc2cnn[nH]2)cc1; 3.2; 3.3; <1